# Bond dissociation enthalpies (computed, gas phase, 298.15 K, some bonds left out, ±0.019 eV)

## COCCOOC

bond	radicals formed	bond dissociation enthalpy (eV)
C-H	[CH2]OCCOOC + hydrogen atom ([H])	4.166
C-H	CO[CH]COOC + hydrogen atom ([H])	4.093
C-O	methoxy radical (C[O]) + [CH2]COOC	3.735
C-O	methyl radical ([CH3]) + COOCC[O]	3.632
C-O	[CH2]COC + CO[O]	2.982
C-O	COCCO[O] + methyl radical ([CH3])	2.895
O-O	COCC[O] + methoxy radical (C[O])	1.655

## COCOOC

bond	radicals formed	bond dissociation enthalpy (eV)
C-H	[CH2]OOCOC + hydrogen atom ([H])	4.255
C-H	[CH2]OCOOC + hydrogen atom ([H])	4.210
C-O	methyl radical ([CH3]) + COOC[O]	3.618
C-O	[CH2]OC + CO[O]	3.095
C-O	COCO[O] + methyl radical ([CH3])	2.990
O-O	COC[O] + methoxy radical (C[O])	1.623

## COOCB(O)O

bond	radicals formed	bond dissociation enthalpy (eV)
B-O	COOC[B]O + hydroxyl radical ([OH])	6.545
O-H	COOCB([O])O + hydrogen atom ([H])	5.053
C-O	methyl radical ([CH3]) + [O]OCB(O)O	2.928
C-O	CO[O] + [CH2]B(O)O	2.761
O-O	methoxy radical (C[O]) + [O]CB(O)O	1.554

## COOCBr

bond	radicals formed	bond dissociation enthalpy (eV)
C-O	methyl radical ([CH3]) + [O]OCBr	3.121
C-O	CO[O] + [CH2]Br	3.002
O-O	methoxy radical (C[O]) + [O]CBr	1.647

## COOCC(=O)O

bond	radicals formed	bond dissociation enthalpy (eV)
C-O	COOC[C]=O + hydroxyl radical ([OH])	4.717
C-O	methyl radical ([CH3]) + [O]OCC(=O)O	3.056
C-O	CO[O] + [CH2]C(=O)O	2.721
O-O	methoxy radical (C[O]) + [O]CC(=O)O	1.731

## COOCC(=O)OC

bond	radicals formed	bond dissociation enthalpy (eV)
C-O	COOC[C]=O + methoxy radical (C[O])	4.333
C-H	[CH2]OC(=O)COOC + hydrogen atom ([H])	4.323
C-O	methyl radical ([CH3]) + COC(=O)CO[O]	3.044
C-O	CO[O] + [CH2]C(=O)OC	2.730
O-O	methoxy radical (C[O]) + COC(=O)C[O]	1.760